Reaction energies (computed, gas phase, 298.15 K, ±0.8 kcal/mol)

| reaction | ΔH (kcal/mol) | Gibbs energy of reaction (kcal/mol) |
| --- | --- | --- |
| ON=C(Cn1ncnn1)c1ncncn1 + O (water) → O=C(Cn1ncnn1)c1ncncn1 + NO (hydroxylamine) | 14.2 | 11.6 |
| O=C(Cn1nnc([N+](=O)[O-])n1)c1ncncn1 + O (water) → O=C(Cn1ncnn1)c1ncncn1 + O[N+](=O)[O-] (nitric acid) | 18.5 | 16.8 |
| O=C(Cn1nnc(Cl)n1)c1ncncn1 + Cl (hydrogen chloride) → O=C(Cn1ncnn1)c1ncncn1 + ClCl (chlorine) | 25.0 | 24.2 |
| O=C(Cn1ncnn1)c1ncnc([N+](=O)[O-])n1 + O (water) → O=C(Cn1ncnn1)c1ncncn1 + O[N+](=O)[O-] (nitric acid) | 21.1 | 19.4 |
| CC(C)C(C)(C)C(Cl)C(F)(F)F + Cl (hydrogen chloride) → CC(C)C(C)(C)CC(F)(F)F + ClCl (chlorine) | 23.5 | 22.6 |
| CC(C)C(C)(CCl)CC(F)(F)F + Cl (hydrogen chloride) → CC(C)C(C)(C)CC(F)(F)F + ClCl (chlorine) | 28.8 | 27.8 |
| CCC(C)(C)C(C)C + FC(F)F (fluoroform) → CC(C)C(C)(C)CC(F)(F)F + C (methane) | -8.5 | -6.3 |
| C#Cc1ccc2ccc(C=C)nc2c1[N+](=O)[O-] + O (water) → C#Cc1ccc2ccc(C=C)nc2c1 + O[N+](=O)[O-] (nitric acid) | 23.3 | 22.0 |
| C#Cc1ccc2ccc(CCBr)nc2c1 → C#Cc1ccc2ccc(C=C)nc2c1 + Br (hydrogen bromide) | 15.4 | 5.0 |
| C#Cc1ccc2ccc(CCO)nc2c1 → C#Cc1ccc2ccc(C=C)nc2c1 + O (water) | 9.6 | -2.1 |
| C#Cc1ccc2ccc(CCCl)nc2c1 → C#Cc1ccc2ccc(C=C)nc2c1 + Cl (hydrogen chloride) | 13.5 | 2.6 |